## Conformers of CC(=O)N[C@H](CC(=O)O)C(=O)O, calculated (gas phase, atoms numbered as in the SMILES, hydrogens last, ±0.4 kJ/mol)

conformer	shape	relative energy (kJ/mol)
1	C1-C2-N4-C5 -180°; C2-N4-C5-C6 -160°; N4-C5-C6-C7 -59°; C5-C6-C7-O8 39°; C6-C7-O9-H20 -179°; hydrogen bond N4-H···O8 2.05 Å; hydrogen bond O12-H···O3 1.76 Å	0.0
2	C1-C2-N4-C5 -175°; C2-N4-C5-C6 -78°; N4-C5-C6-C7 -66°; C5-C6-C7-O8 -13°; C6-C7-O9-H20 179°	7.8
3	C1-C2-N4-C5 169°; C2-N4-C5-C6 -160°; N4-C5-C6-C7 53°; C5-C6-C7-O8 -71°; C6-C7-O9-H20 -179°; hydrogen bond N4-H···O8 2.14 Å; hydrogen bond O12-H···O3 1.69 Å	8.3
4	C1-C2-N4-C5 -176°; C2-N4-C5-C6 -75°; N4-C5-C6-C7 172°; C5-C6-C7-O8 132°; C6-C7-O9-H20 -179°	17.6
5	C1-C2-N4-C5 176°; C2-N4-C5-C6 74°; N4-C5-C6-C7 66°; C5-C6-C7-O8 11°; C6-C7-O9-H20 -178°	18.2